Calculated proton affinities (gas phase, 298.15 K, from a machine-learned potential, ±2 kJ/mol)

O=C(OCF)C(O)Br:

ion formed	atom	proton affinity (kJ/mol)
OC(Br)C(=[OH+])OCF	O	778
O=C([OH+]CF)C(O)Br	O	702

Nc1cnc(CO)nc1:

ion formed	atom	proton affinity (kJ/mol)
Nc1cnc(CO)[nH+]c1	N	944
[NH3+]c1cnc(CO)nc1	N	817

COC1CC(O)CO1:

ion formed	atom	proton affinity (kJ/mol)
C[OH+]C1CC(O)CO1	O	853
COC1CC(O)C[OH+]1	O	830

O=C(C=CO)CC(F)F:

ion formed	atom	proton affinity (kJ/mol)
OC=CC(=[OH+])CC(F)F	O	833

Nc1ccnc(Br)c1:

ion formed	atom	proton affinity (kJ/mol)
Nc1cc[nH+]c(Br)c1	N	957
[NH3+]c1ccnc(Br)c1	N	820

COC(CN(C)C)N=O:

ion formed	atom	proton affinity (kJ/mol)
COC(C[NH+](C)C)N=O	N	960